Acidities (computed, gas phase, 298.15 K, ±0.5 kcal/mol):

CC(C)(C)C(O)=CC(=O)Cc1ccco1

| ion formed | atom | deprotonation enthalpy (kcal/mol) |
| --- | --- | --- |
| CC(C)(C)C([O-])=CC(=O)Cc1ccco1 | O | 339.9 |
| CC(C)(C)C(O)=CC(=O)[CH-]c1ccco1 | C | 341.0 |

Sc1coc(C2CC2)n1

| ion formed | atom | deprotonation enthalpy (kcal/mol) |
| --- | --- | --- |
| [S-]c1coc(C2CC2)n1 | S | 340.8 |

C1Cc2nn[nH]c2CO1

| ion formed | atom | deprotonation enthalpy (kcal/mol) |
| --- | --- | --- |
| C1Cc2nn[n-]c2CO1 | N | 339.0 |

C#CCCN(C=O)CCN

| ion formed | atom | deprotonation enthalpy (kcal/mol) |
| --- | --- | --- |
| [C-]#CCCN(C=O)CCN | C | 368.8 |
| C#CCCN(C=O)CC[NH-] | N | 381.7 |

CC(=O)c1cc(CO)cc(C(C)=O)c1

| ion formed | atom | deprotonation enthalpy (kcal/mol) |
| --- | --- | --- |
| [CH2-]C(=O)c1cc(CO)cc(C(C)=O)c1 | C | 354.6 |
| CC(=O)c1cc(C[O-])cc(C(C)=O)c1 | O | 358.6 |

NCc1ccccc1OCn1ccnc1[N+](=O)[O-]

| ion formed | atom | deprotonation enthalpy (kcal/mol) |
| --- | --- | --- |
| [NH-]Cc1ccccc1OCn1ccnc1[N+](=O)[O-] | N | 367.8 |

COc1nc2ccc(Br)cc2[nH]1

| ion formed | atom | deprotonation enthalpy (kcal/mol) |
| --- | --- | --- |
| COc1nc2ccc(Br)cc2[n-]1 | N | 334.2 |

Nc1ccc(C=CCc2ccccc2)cc1

| ion formed | atom | deprotonation enthalpy (kcal/mol) |
| --- | --- | --- |
| [NH-]c1ccc(C=CCc2ccccc2)cc1 | N | 359.4 |

NCC(CC=O)C(=O)NCBr

| ion formed | atom | deprotonation enthalpy (kcal/mol) |
| --- | --- | --- |
| NCC([CH-]C=O)C(=O)NCBr | C | 338.3 |